# Geometry of CC(=O)CCC(=O)C(=O)Cc1ccc(C#N)cc1, C14H13NO3 (computed, isolated molecules, Å, at the energy minimum)

31
C14H13NO3
O 2.208 0.134 0.605
C -0.702 -1.024 -0.719
H 4.691 0.525 0.347
H -4.838 0.388 -2.346
H 2.962 -2.069 2.480
C -1.601 -0.043 -1.404
O 0.742 -2.710 1.049
C -3.790 0.605 -2.200
H 0.673 -0.079 2.959
H -3.357 -1.268 -1.260
C 4.482 0.075 1.312
C -1.918 2.118 -2.439
H 4.767 0.765 2.107
H -1.525 3.068 -2.770
H 3.062 -0.669 3.527
C 1.066 -1.073 2.763
H 0.776 -1.730 3.583
C 2.582 -1.055 2.627
N -4.823 3.561 -3.770
C -3.271 1.827 -2.626
C 3.018 -0.237 1.432
H 0.304 -1.012 -1.143
H -1.061 -2.050 -0.822
C -1.095 1.184 -1.830
C -4.130 2.787 -3.258
C -0.559 -0.743 0.761
C -2.953 -0.320 -1.592
H -0.047 1.409 -1.679
C 0.461 -1.618 1.493
H 5.073 -0.831 1.444
O -1.196 0.082 1.370

Rotational constants (GHz): 1.036, 0.176, 0.161